Conformers, computed (gas phase, atoms numbered as in the SMILES, hydrogens last, machine-learned potential, ±0.004 eV):

**CON(OC(F)(F)F)C(=O)O**

conformer	shape	ΔE (eV)
1	C1-O2-N3-O4 -96°; O2-N3-O4-C5 125°; N3-O4-C5-F6 179°; O2-N3-C9-O10 155°; N3-C9-O11-H15 14°; hydrogen bond O11-H···O2 1.90 Å	0.000
2	C1-O2-N3-O4 115°; O2-N3-O4-C5 -119°; N3-O4-C5-F6 -59°; O2-N3-C9-O10 -144°; N3-C9-O11-H15 173°	0.004
3	C1-O2-N3-O4 -121°; O2-N3-O4-C5 114°; N3-O4-C5-F6 -60°; O2-N3-C9-O10 -33°; N3-C9-O11-H15 173°	0.009
4	C1-O2-N3-O4 128°; O2-N3-O4-C5 -107°; N3-O4-C5-F6 178°; O2-N3-C9-O10 43°; N3-C9-O11-H15 13°; hydrogen bond O11-H···O4 1.96 Å	0.060
5	C1-O2-N3-O4 -91°; O2-N3-O4-C5 -50°; N3-O4-C5-F6 -33°; O2-N3-C9-O10 148°; N3-C9-O11-H15 -173°	0.157

**COc1ccc(N(C(C)=O)C(=O)O)cc1**

conformer	shape	ΔE (eV)
1	C1-O2-C3-C4 0°; C5-C6-N7-C8 -92°; C6-N7-C8-C9 0°; C6-N7-C11-O12 0°; N7-C11-O13-H24 0°; hydrogen bond O13-H···O10 1.61 Å	0.000
2	C1-O2-C3-C4 -1°; C5-C6-N7-C8 86°; C6-N7-C8-C9 180°; C6-N7-C11-O12 179°; N7-C11-O13-H24 -180°	0.206
3	C1-O2-C3-C4 1°; C5-C6-N7-C8 -92°; C6-N7-C8-C9 -180°; C6-N7-C11-O12 179°; N7-C11-O13-H24 0°	0.291

**COc1ccc(N(NC(C)=O)C(=O)O)cc1**

conformer	shape	ΔE (eV)
1	C1-O2-C3-C4 -180°; C5-C6-N7-N8 -27°; C6-N7-N8-C9 -101°; N7-N8-C9-C10 16°; C6-N7-C12-O13 1°	0.000
2	C1-O2-C3-C4 -180°; C5-C6-N7-N8 152°; C6-N7-N8-C9 -102°; N7-N8-C9-C10 17°; C6-N7-C12-O13 1°	0.002
3	C1-O2-C3-C4 -1°; C5-C6-N7-N8 -142°; C6-N7-N8-C9 -101°; N7-N8-C9-C10 -165°; C6-N7-C12-O13 -6°	0.003

**COc1ccc(N(OC)C(=O)O)cc1**

conformer	shape	ΔE (eV)
1	C1-O2-C3-C4 180°; C5-C6-N7-O8 -15°; C6-N7-O8-C9 -94°; C6-N7-C10-O11 7°; N7-C10-O12-H23 -179°	0.000
2	C1-O2-C3-C4 1°; C5-C6-N7-O8 15°; C6-N7-O8-C9 95°; C6-N7-C10-O11 -8°; N7-C10-O12-H23 178°	0.002
3	C1-O2-C3-C4 -178°; C5-C6-N7-O8 -17°; C6-N7-O8-C9 -91°; C6-N7-C10-O11 28°; N7-C10-O12-H23 9°; hydrogen bond O12-H···O8 1.89 Å	0.011
4	C1-O2-C3-C4 -1°; C5-C6-N7-O8 -17°; C6-N7-O8-C9 -91°; C6-N7-C10-O11 27°; N7-C10-O12-H23 10°; hydrogen bond O12-H···O8 1.89 Å	0.015

**COc1ccc(N([SiH3])C(=O)O)cc1**

conformer	shape	ΔE (eV)
1	C1-O2-C3-C4 179°; C5-C6-N7-Si8 -112°; C6-N7-C9-O10 -179°; N7-C9-O11-H22 179°	0.000
2	C1-O2-C3-C4 1°; C5-C6-N7-Si8 60°; C6-N7-C9-O10 -1°; N7-C9-O11-H22 180°	0.031
3	C1-O2-C3-C4 178°; C5-C6-N7-Si8 60°; C6-N7-C9-O10 -2°; N7-C9-O11-H22 180°	0.031
4	C1-O2-C3-C4 -1°; C5-C6-N7-Si8 73°; C6-N7-C9-O10 -179°; N7-C9-O11-H22 1°	0.111

**COc1ccc(NC(=O)O)cc1**

conformer	shape	ΔE (eV)
1	C1-O2-C3-C4 0°; C5-C6-N7-C8 0°; C6-N7-C8-O9 0°; N7-C8-O10-H19 -180°	0.000
2	C1-O2-C3-C4 -1°; C5-C6-N7-C8 -179°; C6-N7-C8-O9 0°; N7-C8-O10-H19 180°	0.012
3	C1-O2-C3-C4 180°; C5-C6-N7-C8 180°; C6-N7-C8-O9 -180°; N7-C8-O10-H19 180°	0.115
4	C1-O2-C3-C4 1°; C5-C6-N7-C8 -180°; C6-N7-C8-O9 179°; N7-C8-O10-H19 -180°	0.122
5	C1-O2-C3-C4 -179°; C5-C6-N7-C8 179°; C6-N7-C8-O9 0°; N7-C8-O10-H19 -1°	0.344